**Geometry (calculated, isolated molecules, Å, at the energy minimum)**

24
C7H14N2O
H 2.279 -0.569 -1.441
H -1.718 2.273 2.463
H -2.129 -0.688 0.514
H 0.019 -1.242 1.458
H -1.903 -1.519 -1.658
C 1.095 0.134 0.221
H -0.861 -2.424 -0.551
H 1.920 1.789 -0.889
H 1.631 -1.847 -0.423
C -0.500 0.708 2.051
H 0.410 -1.840 -2.552
C 1.395 -0.882 -0.883
C 1.019 1.558 -0.321
C 0.203 -1.062 -1.817
C -0.192 -0.292 0.948
H 0.005 -0.140 -2.365
C -1.028 -1.439 -1.013
O 0.181 0.765 3.057
H 0.942 2.283 0.489
N -1.299 -0.417 0.001
N -1.571 1.512 1.826
H 0.160 1.692 -0.977
H -1.951 1.553 0.897
H 1.892 0.093 0.965
SMILES: C[C@@H]1CCCN[C@@H]1C(N)=O